Distorted molecules, calculated positions (Å) and forces (eV/Å, ±0.009). Atoms in the order of the SMILES, hydrogens last

CC(=O)C[C@H]1CC[C@H]1NC(C)=O

Energy above the relaxed shape: 0.447 eV

27
positions, forces
C -0.220 2.615 -0.573 -0.990 -0.388 1.043
C 0.193 1.778 0.639 0.720 0.050 -1.837
O -0.426 1.835 1.660 -0.600 -0.021 1.315
C 1.382 0.820 0.465 -0.741 1.364 -2.827
C 1.219 -0.109 -0.804 -0.331 0.282 2.506
C 2.317 -1.165 -0.823 1.522 -0.050 -0.843
C 1.369 -2.111 -0.114 0.087 -1.801 0.624
C 0.169 -1.270 -0.548 2.624 0.453 -0.316
N -0.877 -1.143 0.345 -0.117 -0.289 2.236
C -1.976 -0.472 0.018 -2.549 0.680 0.146
C -2.995 -0.251 1.146 0.071 -0.172 -1.070
O -2.211 -0.058 -1.110 0.506 -0.045 -0.024
H 0.601 2.965 -1.130 1.132 0.237 -0.747
H -0.799 3.481 -0.243 -0.005 -0.294 0.039
H -0.851 1.979 -1.204 0.090 0.132 0.033
H 1.465 0.307 1.361 0.403 -1.212 1.603
H 2.273 1.445 0.284 -0.204 -0.252 0.194
H 1.062 0.463 -1.669 -0.160 0.822 -1.117
H 2.587 -1.497 -1.856 -0.403 0.195 0.767
H 3.285 -0.921 -0.321 -0.844 -0.103 -0.256
H 1.545 -2.135 0.978 -0.277 0.281 -0.444
H 1.365 -3.164 -0.433 0.001 0.303 0.047
H -0.200 -1.580 -1.485 -0.435 -0.422 -1.091
H -0.711 -1.317 1.341 -0.095 0.154 -0.792
H -2.972 -1.051 1.870 -0.009 -0.184 0.305
H -4.001 -0.160 0.709 0.488 -0.129 0.116
H -2.745 0.684 1.611 0.114 0.406 0.385

COc1ccc(OC(C)=O)o1

Energy above the relaxed shape: 6.532 eV

19
positions, forces
C 3.966 0.679 -0.423 -8.673 4.966 0.887
O 2.796 -0.054 -0.962 0.407 0.622 0.779
C 1.596 0.202 -0.340 11.540 8.767 6.576
C 1.213 1.039 0.830 6.115 -1.157 -4.072
C -0.060 0.692 0.910 -6.060 1.913 5.684
C -0.385 -0.217 0.015 -4.404 -2.451 -2.308
O -1.609 -0.889 -0.529 2.520 3.154 2.762
C -2.862 -0.465 0.290 3.422 -20.034 -23.613
C -3.829 -1.393 -0.360 -0.570 -0.718 2.394
O -2.957 0.107 1.108 -1.716 17.935 23.643
O 0.700 -0.395 -0.730 -9.283 -8.287 -6.276
H 4.069 0.494 0.573 0.615 -0.934 2.612
H 3.598 1.901 -0.452 1.448 -3.175 -0.162
H 4.689 0.485 -1.015 4.925 -1.215 -3.766
H 1.910 1.707 1.300 -0.470 0.039 0.416
H -0.728 1.064 1.775 0.959 -0.715 -1.891
H -3.617 -2.435 -0.483 0.838 -0.336 0.501
H -4.784 -1.296 0.091 -0.885 0.219 0.364
H -3.825 -1.020 -1.274 -0.729 1.408 -4.531

CC#C[C@](N)(O)CS

Energy above the relaxed shape: 0.228 eV

17
positions, forces
C 1.206 -2.462 -1.549 0.556 5.056 -2.399
C 0.651 -1.360 -0.710 0.224 -0.998 -0.198
C 0.190 -0.524 0.027 -0.021 0.069 0.032
C -0.406 0.511 0.894 0.021 0.026 -0.059
N 0.336 0.583 2.125 0.003 0.020 -0.016
O -1.763 0.200 1.178 -0.008 -0.009 0.009
C -0.315 1.883 0.215 0.002 0.006 0.018
S -1.331 2.023 -1.273 -0.005 0.005 -0.005
H 0.698 -2.396 -2.543 0.292 -0.403 0.794
H 2.270 -2.196 -1.768 -0.728 -0.535 0.304
H 1.115 -3.368 -1.133 -0.337 -3.210 1.506
H -0.180 1.164 2.774 -0.002 0.006 0.010
H 0.403 -0.339 2.532 0.000 -0.024 0.010
H -2.261 0.327 0.361 0.001 0.001 -0.002
H -0.704 2.630 0.907 -0.003 -0.001 -0.004
H 0.723 2.114 -0.006 0.004 -0.002 -0.001
H -0.641 1.132 -1.996 0.001 -0.004 0.001

C=C(C)/N=C\C=C\OC(F)(F)F

Energy above the relaxed shape: 0.285 eV

20
positions, forces
C 2.602 -0.222 0.936 0.006 -0.037 0.042
C 1.841 -1.303 0.736 -0.001 0.017 -0.024
C 1.618 -2.372 1.757 0.009 -0.020 -0.001
N 1.261 -1.596 -0.516 0.015 -0.020 0.017
C 0.316 -0.874 -0.981 -0.016 0.009 -0.003
C -0.331 0.261 -0.336 -0.010 -0.021 -0.010
C -1.304 0.907 -0.978 -0.044 0.128 0.095
O -1.934 1.974 -0.377 0.695 0.007 0.280
C -2.952 2.523 -1.076 3.093 2.772 0.718
F -3.847 1.714 -1.293 -4.377 -3.962 -1.020
F -2.551 2.990 -2.259 0.480 0.461 -0.358
F -3.437 3.519 -0.367 0.136 0.636 0.337
H 2.762 0.503 0.151 -0.001 0.020 -0.022
H 3.111 -0.080 1.878 -0.006 0.004 -0.012
H 0.553 -2.477 1.970 0.005 0.001 0.002
H 1.967 -3.331 1.373 -0.007 0.016 0.010
H 2.142 -2.142 2.681 -0.004 0.000 -0.008
H -0.067 -1.148 -1.962 0.012 0.000 0.000
H -0.029 0.568 0.654 0.006 0.005 -0.004
H -1.641 0.655 -1.974 0.008 -0.016 -0.035

C#CC[C@H](CC=O)COC

Energy above the relaxed shape: 4.611 eV

22
positions, forces
C -3.033 -0.491 1.469 2.619 1.917 -3.585
C -2.389 -0.213 0.354 -1.727 -1.474 5.180
C -1.491 -0.049 -0.949 -5.974 3.512 2.583
C -0.081 -0.132 -0.811 0.819 1.999 0.711
C 0.316 -1.403 -0.268 2.348 -1.162 6.879
C 0.059 -2.534 -1.100 7.030 -3.283 17.187
O -0.217 -2.466 -2.116 -6.483 1.313 -20.437
C 0.304 1.019 0.103 2.554 -0.951 0.836
O 1.746 0.952 0.016 0.630 2.444 2.002
C 2.250 2.041 0.828 3.797 -0.933 1.960
H -3.506 -0.420 2.534 1.061 -0.282 -2.846
H -1.928 -0.753 -1.526 -1.056 -2.102 -2.460
H -1.919 0.990 -1.267 1.201 -1.693 -0.035
H 0.361 -0.045 -1.823 -0.027 0.455 0.603
H -0.121 -1.672 0.833 0.245 0.910 -2.401
H 1.428 -1.414 0.138 -1.780 -0.046 -1.479
H 0.434 -3.517 -0.719 -0.324 -0.244 0.927
H 0.057 1.959 -0.282 -0.939 1.393 -0.894
H 0.002 1.063 1.215 0.047 -0.917 -1.683
H 1.962 2.038 1.938 -0.079 -0.503 -1.586
H 3.455 2.118 0.880 -2.377 -1.398 -0.247
H 2.189 3.048 0.516 -1.588 1.043 -1.213

C=C[C@H](C=O)C[C@@H](C=C)OC(F)(F)F

Energy above the relaxed shape: 1.959 eV

25
positions, forces
C 0.824 1.495 2.318 -1.394 1.154 3.382
C 1.354 1.164 1.196 2.280 -0.081 -4.255
C 1.445 -0.265 0.606 -0.398 0.908 3.830
C 2.938 -0.664 0.640 -4.234 2.213 7.975
O 3.532 -1.009 -0.245 4.498 -2.507 -6.961
C 0.832 -0.299 -0.735 0.396 -6.033 0.556
C -0.618 -0.193 -0.757 -1.513 -0.674 -0.708
C -1.218 -0.213 -2.126 1.015 -0.669 -1.512
C -1.742 0.855 -2.744 1.480 -2.906 2.547
O -1.161 -1.291 -0.009 -1.298 0.040 1.548
C -2.257 -0.996 0.791 -0.459 -1.257 -3.419
F -2.637 -2.186 1.283 0.052 1.522 0.199
F -2.036 -0.093 1.712 -0.070 -0.270 0.275
F -3.325 -0.502 -0.013 1.749 -0.803 1.686
H 0.799 2.550 2.630 0.019 -0.583 -0.121
H 0.396 0.780 3.049 0.267 0.377 -0.735
H 1.825 1.987 0.506 -0.976 -1.500 1.327
H 0.865 -0.906 1.436 1.294 0.900 -2.031
H 3.438 -0.611 1.713 -0.946 0.130 -1.284
H 1.068 -1.378 -1.120 -0.304 1.652 0.273
H 1.274 0.299 -1.408 1.561 2.485 -2.221
H -0.863 0.662 -0.230 -0.868 2.107 0.764
H -1.014 -1.145 -2.754 -0.408 1.173 1.152
H -2.091 0.706 -3.666 -1.234 -0.017 -3.515
H -1.933 1.690 -2.205 -0.512 2.642 1.250

CC(C)(C)/C=C/C=C/C=C/C#N

Energy above the relaxed shape: 6.994 eV

27
positions, forces
C 0.234 -2.853 0.483 9.971 4.367 -3.621
C 1.134 -1.776 1.183 -4.417 4.495 4.430
C 0.736 -1.676 2.761 -1.502 -3.455 1.974
C 2.555 -1.906 1.341 3.676 0.601 -5.861
C 0.707 -0.267 0.808 0.359 -2.628 -1.532
C -0.205 -0.111 -0.170 0.907 4.676 -0.317
C -0.481 1.297 -0.707 0.880 -0.473 3.651
C -1.405 1.659 -1.614 2.678 -0.129 1.825
C -1.569 3.050 -1.928 -1.481 -3.254 -1.250
C -2.426 3.237 -2.907 -1.812 4.493 -3.182
C -2.743 4.659 -3.417 4.516 -36.226 5.603
N -2.837 5.637 -3.515 -3.642 34.464 -4.119
H 0.562 -2.854 -0.547 -0.528 -0.350 -0.319
H -0.641 -2.700 0.681 -9.735 1.750 1.677
H 0.606 -3.575 0.983 1.908 -6.092 2.741
H -0.367 -1.640 3.022 0.956 0.780 -0.795
H 1.300 -0.936 3.401 -0.528 -0.690 -1.121
H 0.876 -2.767 3.307 0.450 2.304 -1.338
H 2.914 -1.750 0.196 -0.079 -0.921 1.920
H 3.179 -1.100 1.720 -0.823 0.196 0.908
H 2.946 -2.844 1.647 0.032 -0.848 0.451
H 1.216 0.619 1.216 -0.160 -0.677 0.004
H -0.743 -0.782 -0.729 -0.785 -2.319 -0.679
H 0.022 2.047 0.001 -0.669 -0.605 -1.514
H -1.786 0.819 -2.111 -1.269 -0.426 -1.169
H -1.016 3.734 -1.402 0.884 1.767 0.989
H -2.931 2.545 -3.560 0.211 -0.799 0.644

Nc1ccc(C[C@H](F)c2ccco2)cc1

Energy above the relaxed shape: 0.160 eV

27
positions, forces
N -2.652 -0.544 3.248 -0.018 0.000 0.007
C -1.530 -0.262 2.464 0.045 -0.006 -0.004
C -0.289 -0.823 2.769 -0.012 0.005 -0.011
C 0.833 -0.492 2.022 -0.008 0.010 -0.004
C 0.759 0.406 0.958 -0.005 0.013 -0.001
C 1.971 0.713 0.122 0.001 -0.022 0.007
C 2.082 -0.235 -1.063 -0.002 0.009 -0.021
F 3.299 0.015 -1.704 0.007 -0.001 -0.003
C 0.973 -0.101 -2.036 0.017 0.009 0.028
C 0.102 -0.998 -2.561 -0.021 -0.010 -0.022
C -0.781 -0.254 -3.407 0.047 -0.014 0.046
C -0.371 1.034 -3.328 1.204 -3.355 1.662
O 0.694 1.152 -2.493 0.028 -0.067 0.040
C -0.484 0.965 0.663 0.030 -0.015 0.004
C -1.612 0.641 1.403 -0.046 0.014 0.000
H -3.529 -0.423 2.768 -0.001 0.004 0.001
H -2.615 -1.435 3.713 0.001 -0.006 0.006
H -0.204 -1.512 3.599 0.000 -0.005 0.004
H 1.787 -0.936 2.278 0.001 -0.003 0.001
H 1.936 1.733 -0.258 -0.001 0.005 -0.001
H 2.880 0.606 0.714 -0.005 0.007 -0.003
H 2.107 -1.270 -0.722 0.000 -0.004 0.011
H 0.089 -2.055 -2.363 0.006 0.003 0.001
H -1.600 -0.628 -3.994 -0.004 -0.003 -0.005
H -0.680 1.872 -3.753 -1.279 3.435 -1.744
H -0.572 1.662 -0.160 -0.001 0.005 -0.001
H -2.566 1.094 1.161 0.016 -0.007 0.002